Bond dissociation enthalpies (computed, isolated molecules, 298.15 K, some bonds left out, from a machine-learned potential, ±2 kJ/mol)

NCc1ccc2ccc(Br)nc2c1:

bond  radicals formed                                  bond dissociation enthalpy (kJ/mol)
C-N   amino radical ([NH2]) + [CH2]c1ccc2ccc(Br)nc2c1  305.1
C-C   [CH2]N + Brc1ccc2cc[c]cc2n1                      402.3
C-Br  NCc1ccc2cc[c]nc2c1 + bromine atom ([Br])         323.1
N-H   [NH]Cc1ccc2ccc(Br)nc2c1 + hydrogen atom ([H])    419.9
C-H   N[CH]c1ccc2ccc(Br)nc2c1 + hydrogen atom ([H])    332.1
C-H   NCc1[c]cc2ccc(Br)nc2c1 + hydrogen atom ([H])     473.9
C-H   NCc1c[c]c2ccc(Br)nc2c1 + hydrogen atom ([H])     472.1
C-H   NCc1ccc2[c]cc(Br)nc2c1 + hydrogen atom ([H])     471.5
C-H   NCc1ccc2c[c]c(Br)nc2c1 + hydrogen atom ([H])     478.9
C-H   NCc1[c]c2nc(Br)ccc2cc1 + hydrogen atom ([H])     481.9

CN(C)c1ncc[nH]1:

bond  radicals formed                            bond dissociation enthalpy (kJ/mol)
C-N   C[N]C + [c]1ncc[nH]1                       426.6
C-H   [CH2]N(C)c1ncc[nH]1 + hydrogen atom ([H])  380.2
C-H   CN(C)c1n[c]c[nH]1 + hydrogen atom ([H])    491.6
C-H   CN(C)c1nc[c][nH]1 + hydrogen atom ([H])    501.6
N-H   CN(C)C1=NC=C[N]1 + hydrogen atom ([H])     319.1

CC(C)c1cc(CN)cc(C(=O)O)c1:

bond  radicals formed                                       bond dissociation enthalpy (kJ/mol)
C-C   methyl radical ([CH3]) + C[CH]c1cc(CN)cc(C(=O)O)c1    322.2
C-C   isopropyl radical (C[CH]C) + NCc1c[c]cc(C(=O)O)c1     422.7
C-C   CC(C)c1c[c]cc(C(=O)O)c1 + [CH2]N                      399.8
C-N   [CH2]c1cc(C(=O)O)cc(C(C)C)c1 + amino radical ([NH2])  307.2
C-C   CC(C)c1c[c]cc(CN)c1 + O=[C]O                          448.0
C-O   CC(C)c1cc([C]=O)cc(CN)c1 + hydroxyl radical ([OH])    457.3
C-H   [CH2]C(C)c1cc(CN)cc(C(=O)O)c1 + hydrogen atom ([H])   426.2
C-H   C[C](C)c1cc(CN)cc(C(=O)O)c1 + hydrogen atom ([H])     364.4
C-H   CC(C)c1[c]c(CN)cc(C(=O)O)c1 + hydrogen atom ([H])     469.2
C-H   CC(C)c1cc([CH]N)cc(C(=O)O)c1 + hydrogen atom ([H])    334.9
N-H   CC(C)c1cc(C[NH])cc(C(=O)O)c1 + hydrogen atom ([H])    418.5
C-H   CC(C)c1cc(CN)[c]c(C(=O)O)c1 + hydrogen atom ([H])     476.7
O-H   CC(C)c1cc(CN)cc(C([O])=O)c1 + hydrogen atom ([H])     456.0
C-H   CC(C)c1[c]c(C(=O)O)cc(CN)c1 + hydrogen atom ([H])     473.5

CC(=O)c1cncc(F)c1:

bond  radicals formed                              bond dissociation enthalpy (kJ/mol)
C-C   methyl radical ([CH3]) + O=[C]c1cncc(F)c1    360.8
C-C   acetyl radical (C[C]=O) + Fc1c[c]cnc1        407.7
C-F   CC(=O)c1c[c]cnc1 + fluorine atom ([F])       523.9
C-H   [CH2]C(=O)c1cncc(F)c1 + hydrogen atom ([H])  404.2
C-H   CC(=O)c1[c]ncc(F)c1 + hydrogen atom ([H])    449.8
C-H   CC(=O)c1cn[c]c(F)c1 + hydrogen atom ([H])    453.8
C-H   CC(=O)c1[c]c(F)cnc1 + hydrogen atom ([H])    479.8